**Bond strengths of CCCNC(=O)c1cccc(S)c1, computed (isolated molecules, 298.15 K, machine-learned potential, ±0.6 kcal/mol)**

bond,radicals formed,bond dissociation enthalpy (kcal/mol)
C-C,methyl radical ([CH3]) + [CH2]CNC(=O)c1cccc(S)c1,90.4
C-C,ethyl radical ([CH2]C) + [CH2]NC(=O)c1cccc(S)c1,82.5
C-N,[CH2]CC + [NH]C(=O)c1cccc(S)c1,95.0
C-N,CCC[NH] + O=[C]c1cccc(S)c1,96.6
C-C,CCCN[C]=O + Sc1c[c]ccc1,101.0
C-S,CCCNC(=O)c1c[c]ccc1 + sulfanyl radical ([SH]),87.9
C-H,[CH2]CCNC(=O)c1cccc(S)c1 + hydrogen atom ([H]),101.5
C-H,C[CH]CNC(=O)c1cccc(S)c1 + hydrogen atom ([H]),99.2
C-H,CC[CH]NC(=O)c1cccc(S)c1 + hydrogen atom ([H]),93.0
N-H,CCC[N]C(=O)c1cccc(S)c1 + hydrogen atom ([H]),106.1
C-H,CCCNC(=O)c1[c]ccc(S)c1 + hydrogen atom ([H]),111.4
C-H,CCCNC(=O)c1c[c]cc(S)c1 + hydrogen atom ([H]),112.8
C-H,CCCNC(=O)c1cc[c]c(S)c1 + hydrogen atom ([H]),113.6
S-H,CCCNC(=O)c1cccc([S])c1 + hydrogen atom ([H]),80.6
C-H,CCCNC(=O)c1[c]c(S)ccc1 + hydrogen atom ([H]),111.4